# Tautomeric equilibria (computed, gas phase, 298.15 K, ±0.4 kcal/mol)

tautomer A: tautomer B, ΔH (A to B) (kcal/mol), ΔG (A to B) (kcal/mol), B at equilibrium (%)
O=C(O)C(CCl)=C(O)O: O=C(O)C(CCl)C(=O)O, -5.0, -5.3, >99
O=C(O)C(Cl)=C(O)O: O=C(O)C(Cl)C(=O)O, -3.2, -4.1, >99
O=C(O)C(OC(F)(F)F)=C(O)O: O=C(O)C(OC(F)(F)F)C(=O)O, -5.7, -6.2, >99
O=C(O)C([SiH3])=C(O)O: O=C(O)C([SiH3])C(=O)O, -5.1, -5.9, >99